# Acidities (computed, gas phase, 298.15 K, machine-learned potential, ±2 kJ/mol)

## CCC1CCCC(NC(C)=O)O1

ion formed	atom	deprotonation enthalpy (kJ/mol)
CCC1CCCC([N-]C(C)=O)O1	N	1482.8
[CH2-]C(=O)NC1CCCC(CC)O1	C	1567.2

## CCC1CCCC(O)O1

ion formed	atom	deprotonation enthalpy (kJ/mol)
CCC1CCCC([O-])O1	O	1524.8

## CCC1CCCC(OC(C)=O)O1

ion formed	atom	deprotonation enthalpy (kJ/mol)
[CH2-]C(=O)OC1CCCC(CC)O1	C	1543.0

## CCC1CCCC([N+](=O)[O-])O1

ion formed	atom	deprotonation enthalpy (kJ/mol)
CCC1CCC[C-]([N+](=O)[O-])O1	C	1503.7

## CN(C)C1CCCC(CO)O1

ion formed	atom	deprotonation enthalpy (kJ/mol)
CN(C)C1CCCC(C[O-])O1	O	1566.7